Computed geometry (isolated molecules, Å, at the energy minimum):

CC(=O)Oc1ccc2c(C3CC3)c[nH]c2c1, C13H13NO2:

29
C13H13NO2
C -5.08 -0.14 2.32
C -3.84 0.31 1.60
O -3.59 1.44 1.29
O -3.04 -0.76 1.36
C -1.80 -0.55 0.74
C -0.69 -1.10 1.39
C 0.57 -1.00 0.83
C 0.71 -0.34 -0.40
C 1.83 -0.05 -1.25
C 3.24 -0.42 -0.99
C 4.04 0.38 0.01
C 4.35 0.48 -1.45
C 1.34 0.64 -2.32
N -0.03 0.79 -2.20
C -0.44 0.20 -1.03
C -1.72 0.10 -0.47
H -5.55 -0.96 1.78
H -4.80 -0.52 3.31
H -5.76 0.69 2.43
H -0.85 -1.60 2.34
H 1.43 -1.42 1.33
H 3.45 -1.48 -1.01
H 3.54 1.21 0.48
H 4.74 -0.16 0.64
H 5.25 0.02 -1.82
H 4.07 1.39 -1.96
H 1.85 1.04 -3.18
H -0.62 1.29 -2.83
H -2.59 0.52 -0.95

Rotational constants (GHz): 1.581, 0.250, 0.230

CC(=O)Oc1ccc2c(CN)c[nH]c2c1, C11H12N2O2:

27
C11H12N2O2
C -2.64 4.44 -0.47
C -2.30 3.00 -0.25
O -3.07 2.12 -0.03
O -0.95 2.84 -0.32
C -0.42 1.56 -0.15
C 0.40 1.08 -1.18
C 1.02 -0.15 -1.07
C 0.83 -0.90 0.10
C 1.30 -2.18 0.55
C 2.24 -3.09 -0.17
N 1.73 -3.39 -1.51
C 0.75 -2.38 1.78
N -0.03 -1.30 2.13
C -0.01 -0.38 1.11
C -0.64 0.85 1.02
H -3.72 4.56 -0.49
H -2.22 5.04 0.34
H -2.21 4.79 -1.40
H 0.52 1.69 -2.06
H 1.64 -0.53 -1.87
H 3.21 -2.61 -0.29
H 2.40 -3.98 0.45
H 2.34 -4.05 -1.98
H 0.82 -3.83 -1.45
H 0.86 -3.22 2.45
H -0.57 -1.23 2.97
H -1.28 1.24 1.79

Rotational constants (GHz): 1.574, 0.304, 0.272

CC(=O)Oc1ccc2c(CO)c[nH]c2c1, C11H11NO3:

26
C11H11NO3
C -1.32 2.06 4.38
C -1.05 1.07 3.29
O -1.18 -0.12 3.37
O -0.64 1.72 2.17
C -0.30 0.97 1.04
C 0.97 1.22 0.51
C 1.37 0.57 -0.65
C 0.49 -0.32 -1.27
C 0.57 -1.14 -2.45
C 1.72 -1.24 -3.39
O 2.91 -1.70 -2.75
C -0.62 -1.81 -2.53
N -1.43 -1.45 -1.48
C -0.78 -0.54 -0.69
C -1.20 0.10 0.47
H -0.40 2.58 4.63
H -2.03 2.81 4.04
H -1.70 1.54 5.25
H 1.62 1.92 1.01
H 2.36 0.75 -1.06
H 1.98 -0.26 -3.79
H 1.45 -1.88 -4.23
H 2.68 -2.46 -2.22
H -0.95 -2.52 -3.27
H -2.35 -1.82 -1.31
H -2.17 -0.07 0.91

Rotational constants (GHz): 1.586, 0.300, 0.270

CC(=O)Oc1ccc2c(N(C)C)c[nH]c2c1, C12H14N2O2:

30
C12H14N2O2
C 5.66 -0.30 -0.83
C 4.20 -0.59 -0.97
O 3.71 -1.42 -1.68
O 3.49 0.24 -0.16
C 2.10 0.11 -0.10
C 1.55 0.04 1.19
C 0.18 -0.01 1.37
C -0.65 0.01 0.24
C -2.07 -0.07 0.04
N -3.02 -0.16 1.07
C -3.06 1.02 1.92
C -4.35 -0.49 0.60
C -2.28 -0.07 -1.31
N -1.07 0.02 -1.97
C -0.06 0.06 -1.04
C 1.32 0.13 -1.24
H 5.85 0.74 -1.10
H 5.97 -0.43 0.20
H 6.22 -0.96 -1.48
H 2.23 0.03 2.04
H -0.24 -0.09 2.36
H -3.48 1.89 1.39
H -2.05 1.28 2.25
H -3.67 0.82 2.80
H -4.32 -1.42 0.03
H -4.78 0.30 -0.04
H -5.01 -0.63 1.45
H -3.20 -0.13 -1.87
H -0.94 -0.07 -2.96
H 1.76 0.16 -2.22

Rotational constants (GHz): 1.620, 0.250, 0.225

CC(=O)Oc1ccc2c(N)c[nH]c2c1, C10H10N2O2:

24
C10H10N2O2
C -3.24 2.75 -1.98
C -2.52 1.84 -1.03
O -2.94 1.43 0.02
O -1.29 1.53 -1.53
C -0.47 0.65 -0.83
C 0.01 -0.45 -1.55
C 0.88 -1.35 -0.96
C 1.25 -1.14 0.37
C 2.09 -1.86 1.28
N 2.84 -3.00 0.94
C 2.08 -1.18 2.47
N 1.28 -0.05 2.33
C 0.75 -0.02 1.07
C -0.12 0.89 0.48
H -2.64 3.64 -2.15
H -4.20 3.02 -1.56
H -3.37 2.25 -2.93
H -0.30 -0.56 -2.58
H 1.27 -2.18 -1.53
H 3.23 -3.46 1.75
H 2.28 -3.68 0.44
H 2.59 -1.39 3.39
H 1.04 0.58 3.07
H -0.51 1.74 1.02

Rotational constants (GHz): 2.028, 0.364, 0.322